**Computed enthalpies of homolysis (gas phase, 298.15 K, from a machine-learned potential, ±0.5 kcal/mol)**

**FC(F)(F)OCCCBr**

{"bond": "C-F", "radicals_formed": "fluorine atom ([F]) + F[C](F)OCCCBr", "enthalpy_of_homolysis_kcal_per_mol": 128.2}
{"bond": "C-O", "radicals_formed": "F[C](F)F + [O]CCCBr", "enthalpy_of_homolysis_kcal_per_mol": 105.0}
{"bond": "C-O", "radicals_formed": "[O]C(F)(F)F + [CH2]CCBr", "enthalpy_of_homolysis_kcal_per_mol": 99.7}
{"bond": "C-C", "radicals_formed": "[CH2]OC(F)(F)F + [CH2]CBr", "enthalpy_of_homolysis_kcal_per_mol": 89.3}
{"bond": "C-C", "radicals_formed": "[CH2]COC(F)(F)F + [CH2]Br", "enthalpy_of_homolysis_kcal_per_mol": 91.2}
{"bond": "C-Br", "radicals_formed": "[CH2]CCOC(F)(F)F + bromine atom ([Br])", "enthalpy_of_homolysis_kcal_per_mol": 71.5}
{"bond": "C-H", "radicals_formed": "FC(F)(F)O[CH]CCBr + hydrogen atom ([H])", "enthalpy_of_homolysis_kcal_per_mol": 99.6}
{"bond": "C-H", "radicals_formed": "FC(F)(F)OC[CH]CBr + hydrogen atom ([H])", "enthalpy_of_homolysis_kcal_per_mol": 98.4}
{"bond": "C-H", "radicals_formed": "FC(F)(F)OCC[CH]Br + hydrogen atom ([H])", "enthalpy_of_homolysis_kcal_per_mol": 99.4}

**FC(F)(F)OCCCC1CO1**

{"bond": "C-F", "radicals_formed": "fluorine atom ([F]) + F[C](F)OCCCC1CO1", "enthalpy_of_homolysis_kcal_per_mol": 128.3}
{"bond": "C-O", "radicals_formed": "F[C](F)F + [O]CCCC1CO1", "enthalpy_of_homolysis_kcal_per_mol": 105.3}
{"bond": "C-O", "radicals_formed": "[O]C(F)(F)F + [CH2]CCC1CO1", "enthalpy_of_homolysis_kcal_per_mol": 99.6}
{"bond": "C-C", "radicals_formed": "[CH2]OC(F)(F)F + [CH2]CC1CO1", "enthalpy_of_homolysis_kcal_per_mol": 91.5}
{"bond": "C-C", "radicals_formed": "[CH2]COC(F)(F)F + [CH2]C1CO1", "enthalpy_of_homolysis_kcal_per_mol": 88.6}
{"bond": "C-C", "radicals_formed": "[CH2]CCOC(F)(F)F + [CH]1CO1", "enthalpy_of_homolysis_kcal_per_mol": 96.4}
{"bond": "C-H", "radicals_formed": "FC(F)(F)O[CH]CCC1CO1 + hydrogen atom ([H])", "enthalpy_of_homolysis_kcal_per_mol": 98.8}
{"bond": "C-H", "radicals_formed": "FC(F)(F)OC[CH]CC1CO1 + hydrogen atom ([H])", "enthalpy_of_homolysis_kcal_per_mol": 100.5}
{"bond": "C-H", "radicals_formed": "FC(F)(F)OCC[CH]C1CO1 + hydrogen atom ([H])", "enthalpy_of_homolysis_kcal_per_mol": 98.2}
{"bond": "C-H", "radicals_formed": "FC(F)(F)OCCC[C]1CO1 + hydrogen atom ([H])", "enthalpy_of_homolysis_kcal_per_mol": 102.2}
{"bond": "C-H", "radicals_formed": "FC(F)(F)OCCCC1[CH]O1 + hydrogen atom ([H])", "enthalpy_of_homolysis_kcal_per_mol": 103.9}

**FC(F)(F)OCCCc1ccc(Cl)cc1**

{"bond": "C-F", "radicals_formed": "fluorine atom ([F]) + F[C](F)OCCCc1ccc(Cl)cc1", "enthalpy_of_homolysis_kcal_per_mol": 128.3}
{"bond": "C-O", "radicals_formed": "F[C](F)F + [O]CCCc1ccc(Cl)cc1", "enthalpy_of_homolysis_kcal_per_mol": 105.8}
{"bond": "C-O", "radicals_formed": "[O]C(F)(F)F + [CH2]CCc1ccc(Cl)cc1", "enthalpy_of_homolysis_kcal_per_mol": 100.5}
{"bond": "C-C", "radicals_formed": "[CH2]OC(F)(F)F + [CH2]Cc1ccc(Cl)cc1", "enthalpy_of_homolysis_kcal_per_mol": 92.6}
{"bond": "C-C", "radicals_formed": "[CH2]COC(F)(F)F + [CH2]c1ccc(Cl)cc1", "enthalpy_of_homolysis_kcal_per_mol": 79.3}
{"bond": "C-C", "radicals_formed": "[CH2]CCOC(F)(F)F + Clc1cc[c]cc1", "enthalpy_of_homolysis_kcal_per_mol": 104.6}
{"bond": "C-Cl", "radicals_formed": "FC(F)(F)OCCCc1cc[c]cc1 + chlorine atom ([Cl])", "enthalpy_of_homolysis_kcal_per_mol": 97.1}
{"bond": "C-H", "radicals_formed": "FC(F)(F)O[CH]CCc1ccc(Cl)cc1 + hydrogen atom ([H])", "enthalpy_of_homolysis_kcal_per_mol": 99.4}
{"bond": "C-H", "radicals_formed": "FC(F)(F)OC[CH]Cc1ccc(Cl)cc1 + hydrogen atom ([H])", "enthalpy_of_homolysis_kcal_per_mol": 100.8}
{"bond": "C-H", "radicals_formed": "FC(F)(F)OCC[CH]c1ccc(Cl)cc1 + hydrogen atom ([H])", "enthalpy_of_homolysis_kcal_per_mol": 89.4}
{"bond": "C-H", "radicals_formed": "FC(F)(F)OCCCc1[c]cc(Cl)cc1 + hydrogen atom ([H])", "enthalpy_of_homolysis_kcal_per_mol": 112.6}
{"bond": "C-H", "radicals_formed": "FC(F)(F)OCCCc1c[c]c(Cl)cc1 + hydrogen atom ([H])", "enthalpy_of_homolysis_kcal_per_mol": 114.4}

**FC(F)CCCCl**

{"bond": "C-F", "radicals_formed": "fluorine atom ([F]) + F[CH]CCCCl", "enthalpy_of_homolysis_kcal_per_mol": 121.0}
{"bond": "C-C", "radicals_formed": "F[CH]F + [CH2]CCCl", "enthalpy_of_homolysis_kcal_per_mol": 96.0}
{"bond": "C-C", "radicals_formed": "[CH2]C(F)F + [CH2]CCl", "enthalpy_of_homolysis_kcal_per_mol": 91.6}
{"bond": "C-C", "radicals_formed": "[CH2]CC(F)F + [CH2]Cl", "enthalpy_of_homolysis_kcal_per_mol": 88.6}
{"bond": "C-Cl", "radicals_formed": "[CH2]CCC(F)F + chlorine atom ([Cl])", "enthalpy_of_homolysis_kcal_per_mol": 84.8}
{"bond": "C-H", "radicals_formed": "F[C](F)CCCCl + hydrogen atom ([H])", "enthalpy_of_homolysis_kcal_per_mol": 101.3}
{"bond": "C-H", "radicals_formed": "FC(F)[CH]CCCl + hydrogen atom ([H])", "enthalpy_of_homolysis_kcal_per_mol": 101.5}
{"bond": "C-H", "radicals_formed": "FC(F)C[CH]CCl + hydrogen atom ([H])", "enthalpy_of_homolysis_kcal_per_mol": 99.1}
{"bond": "C-H", "radicals_formed": "FC(F)CC[CH]Cl + hydrogen atom ([H])", "enthalpy_of_homolysis_kcal_per_mol": 97.5}